Isomers (calculated, isolated molecules, 298.15 K):

C8H14O3S (±0.5 kcal/mol)

isomer                            relative enthalpy (kcal/mol)
CS[C@@H](O)CC(=O)CCC(C)=O         0.0
C=C(C)[C@@H](O)CC(=O)C[S@@](C)=O  29.8
C[S@@](=O)CC(=O)C[C@@H](O)C1CC1   37.9

C7H10F3NO2 (±0.2 kcal/mol)

isomer                           relative enthalpy (kcal/mol)
N[C@@]12CCCC[C@]1(OC(F)(F)F)O2   0.0
N[C@@]12CCCC[C@@]1(OC(F)(F)F)O2  42.4

C12H26N4O2S (±0.8 kcal/mol)

isomer                                                 relative enthalpy (kcal/mol)
CN(C)[C@@H]1CCC[C@@H](S(N)(=O)=O)[C@@H]2NCCC[C@H]2N1   0.0
CN(C)[C@@H]1CC[C@@H](S(=O)(=O)[C@@H]2CCNCN2)C[C@@H]1N  2.9

C18H30N2O2S (±0.3 kcal/mol)

isomer                                                relative enthalpy (kcal/mol)
CC[C@@H](CO)c1cc(NC[C@H]2C[C@@H](CO)CS2)cc(N(C)C)c1   0.0
CC[C@@H](CO)c1cc(NC[C@H]2C[C@H](CO)CS2)cc(N(C)C)c1    1.1
CC[C@@H](CO)c1cc(NC[C@@H]2C[C@H](CO)CS2)cc(N(C)C)c1   1.4
CC[C@@H](CO)c1cc(NC[C@@H]2C[C@@H](CO)CS2)cc(N(C)C)c1  3.3